Tautomeric equilibria (computed, gas phase, 298.15 K, ±3 kJ/mol)

| tautomer A | tautomer B | ΔH (A to B) (kJ/mol) | ΔG (A to B) (kJ/mol) | B at equilibrium (%) |
| --- | --- | --- | --- | --- |
| CC(=O)Nc1ccc2c(c1)NC(=C(C)C)N2 | CC(=O)Nc1ccc2nc(C(C)C)[nH]c2c1 | -89.2 | -85.0 | >99 |
| C=C(O)Nc1ccc2nc(C(C)C)[nH]c2c1 | CC(=O)Nc1ccc2nc(C(C)C)[nH]c2c1 | -105.2 | -107.5 | >99 |
| C=C(O)Nc1ccc2c(c1)NC(=C(C)C)N2 | CC(=O)Nc1ccc2nc(C(C)C)[nH]c2c1 | -192.4 | -188.3 | >99 |
| CC(O)=Nc1ccc2nc(C(C)C)[nH]c2c1 | CC(=O)Nc1ccc2nc(C(C)C)[nH]c2c1 | -46.3 | -49.0 | >99 |
| CNC(COc1cnno1)=C(O)Oc1n[nH]c(Br)n1 | CNC(COc1cnno1)C(=O)Oc1nnc(Br)[nH]1 | -50.4 | -53.3 | >99 |
| CNC(COc1cnno1)=C(O)Oc1nc(Br)n[nH]1 | CNC(COc1cnno1)C(=O)Oc1nnc(Br)[nH]1 | -49.4 | -51.4 | >99 |
| CNC(COc1cnno1)C(=O)Oc1n[nH]c(Br)n1 | CNC(COc1cnno1)C(=O)Oc1nnc(Br)[nH]1 | 24.3 | 24.5 | <1 |
| CNC(COc1cnno1)=C(O)Oc1nnc(Br)[nH]1 | CNC(COc1cnno1)C(=O)Oc1nnc(Br)[nH]1 | -73.9 | -75.7 | >99 |